**Bond dissociation enthalpy by substituent (computed, isolated molecules, 298.15 K, from a machine-learned potential, ±0.5 kcal/mol)**

substituent,molecule,product,bond dissociation enthalpy (kcal/mol)
bromo,COC(O)C(=O)OCBr,CO[C](O)C(=O)OCBr + [H],82.8
fluoro,COC(O)C(=O)OCF,CO[C](O)C(=O)OCF + [H],83.8
trifluoromethyl,COC(O)C(=O)OCC(F)(F)F,CO[C](O)C(=O)OCC(F)(F)F + [H],84.3
acetoxy,COC(O)C(=O)OCOC(C)=O,CO[C](O)C(=O)OCOC(C)=O + [H],84.4
acetamido,COC(O)C(=O)OCNC(C)=O,CO[C](O)C(=O)OCNC(C)=O + [H],84.7
formyl,COC(O)C(=O)OCC=O,CO[C](O)C(=O)OCC=O + [H],84.7
H,COC(=O)C(O)OC,CO[C](O)C(=O)OC + [H],85.5
tert-butyl,COC(O)C(=O)OCC(C)(C)C,CO[C](O)C(=O)OCC(C)(C)C + [H],85.6
cyclopropyl,COC(O)C(=O)OCC1CC1,CO[C](O)C(=O)OCC1CC1 + [H],85.7
benzyl,COC(O)C(=O)OCCc1ccccc1,CO[C](O)C(=O)OCCc1ccccc1 + [H],85.8
carbamoyl,COC(O)C(=O)OCC(N)=O,CO[C](O)C(=O)OCC(N)=O + [H],85.9
isopropyl,COC(O)C(=O)OCC(C)C,CO[C](O)C(=O)OCC(C)C + [H],86.4

substituent,molecule,product,bond dissociation enthalpy (kcal/mol)
tert-butyl,CC(C)(C)CC(=O)CC#N,CC(C)(C)C[C]=O + [CH2]C#N,73.9
amino,N#CCC(=O)CN,[CH2]C#N + NC[C]=O,74.1
fluoro,N#CCC(=O)CF,[CH2]C#N + O=[C]CF,74.8
methoxy,COCC(=O)CC#N,COC[C]=O + [CH2]C#N,74.9
mercapto,N#CCC(=O)CS,[CH2]C#N + O=[C]CS,75.0
carbamoyl,N#CCC(=O)CC(N)=O,[CH2]C#N + NC(=O)C[C]=O,75.5
ethynyl,C#CCC(=O)CC#N,C#CC[C]=O + [CH2]C#N,75.5
methylthio,CSCC(=O)CC#N,CSC[C]=O + [CH2]C#N,75.6
azidocarbonyl,N#CCC(=O)CC(=O)N=[N+]=[N-],[CH2]C#N + [N-]=[N+]=NC(=O)C[C]=O,76.3
hydroxy,N#CCC(=O)CO,[CH2]C#N + O=[C]CO,76.3
acetamido,CC(=O)NCC(=O)CC#N,CC(=O)NC[C]=O + [CH2]C#N,76.5
carboxy,N#CCC(=O)CC(=O)O,[CH2]C#N + O=[C]CC(=O)O,76.6

substituent,molecule,product,bond dissociation enthalpy (kcal/mol)
tert-butyl,CNc1cccc(C(C)(C)C)c1,[CH3] + CC(C)(C)c1cccc([NH])c1,71.5
methoxy,CNc1cccc(OC)c1,[CH3] + COc1cccc([NH])c1,71.7
dimethylamino,CNc1cccc(N(C)C)c1,[CH3] + CN(C)c1cccc([NH])c1,71.7
cyclopropyl,CNc1cccc(C2CC2)c1,[CH3] + [NH]c1cccc(C2CC2)c1,71.8
amino,CNc1cccc(N)c1,[CH3] + [NH]c1cccc(N)c1,71.8
H,CNc1ccccc1,[CH3] + [NH]c1ccccc1,71.9
hydroxy,CNc1cccc(O)c1,[CH3] + [NH]c1cccc(O)c1,72.0
mercapto,CNc1cccc(S)c1,[CH3] + [NH]c1cccc(S)c1,72.6
ethynyl,C#Cc1cccc(NC)c1,C#Cc1cccc([NH])c1 + [CH3],72.8
acetyl,CNc1cccc(C(C)=O)c1,[CH3] + CC(=O)c1cccc([NH])c1,73.0
fluoro,CNc1cccc(F)c1,[CH3] + [NH]c1cccc(F)c1,73.2
formyl,CNc1cccc(C=O)c1,[CH3] + [NH]c1cccc(C=O)c1,73.6